Interaction energies, computed (gas phase, molecules kept rigid in the shapes that they have in contact, zero with the same shapes far apart, from a machine-learned potential, ±0.4 kJ/mol)

**CB(C)C and acetonitrile, CC#N, B···N**

distance (Å): interaction energy (kJ/mol)
2.79: -7
2.99: -12
3.19: -13
3.39: -13
3.59: -11
3.89: -9
4.19: -6
4.69: -4
5.19: -2
6.19: -1
7.19: 0
9.19: 0

**C[C@@H](O)C1CC1 and 2-pyridone, O=c1cccc[nH]1, H···O**

1.46: -27
1.66: -53
1.86: -59
2.06: -56
2.26: -49
2.56: -37
2.86: -28
3.36: -16
3.86: -10
4.86: -4
5.86: -2
7.86: -1

**NCC[N+](=O)[O-] and OC=O, N···H**

1.34: -19
1.54: -54
1.74: -61
1.94: -57
2.14: -49
2.44: -37
2.74: -27
3.24: -15
3.74: -9
4.74: -4
5.74: -2
7.74: -1

**O/C=C/F and 2-pyridone, O=c1cccc[nH]1, H···O**

1.30: -19
1.50: -54
1.70: -61
1.90: -57
2.10: -49
2.40: -37
2.70: -26
3.20: -15
3.70: -9
4.70: -3
5.70: -2
7.70: -1

**CCCB(O)O and trimethylamine, CN(C)C, H···N**

1.39: -13
1.59: -41
1.79: -47
1.99: -44
2.19: -37
2.49: -27
2.79: -19
3.29: -10
3.79: -6
4.79: -2
5.79: -1
7.79: 0

**C#CCCC#N and acetaldehyde, CC=O, C···C**

2.91: -13
3.11: -23
3.31: -25
3.51: -24
3.71: -21
4.01: -17
4.31: -13
4.81: -9
5.31: -6
6.31: -3
7.31: -2
9.31: -1